**Bond dissociation enthalpies of CC(=O)NC1CNC1=O (calculated, gas phase, 298.15 K, ±2 kJ/mol)**

bond	radicals formed	bond dissociation enthalpy (kJ/mol)
N-H	CC(=O)NC1C[N]C1=O + hydrogen atom ([H])	455
N-H	CC(=O)[N]C1CNC1=O + hydrogen atom ([H])	455
C-H	CC(=O)NC1[CH]NC1=O + hydrogen atom ([H])	415
C-H	[CH2]C(=O)NC1CNC1=O + hydrogen atom ([H])	412
C-N	CC([NH])=O + O=C1[CH]CN1	404
C-N	acetyl radical (C[C]=O) + [NH]C1CNC1=O	397
C-H	CC(=O)N[C]1CNC1=O + hydrogen atom ([H])	381
C-C	methyl radical ([CH3]) + O=[C]NC1CNC1=O	375